# Electron affinities of radicals, calculated (isolated molecules, 298.15 K, ±0.5 kcal/mol)

| radical | anion | electron affinity (kcal/mol) |
| --- | --- | --- |
| COC(=O)[CH]CC(C)CO | COC(=O)[CH-]CC(C)CO | 46.8 |
| COC(=O)CCC(C)C[O] | COC(=O)CCC(C)C[O-] | 49.9 |
| [O]Cc1cccc(NC(=O)C[N+](=O)[O-])c1 | O=C(C[N+](=O)[O-])Nc1cccc(C[O-])c1 | 56.4 |
| CCNC(=O)[N]CSC | CCNC(=O)[N-]CSC | 61.2 |
| CC[N]C(=O)NCSC | CC[N-]C(=O)NCSC | 61.5 |
| O=C(C[N+](=O)[O-])[N]c1cccc(CO)c1 | O=C(C[N+](=O)[O-])[N-]c1cccc(CO)c1 | 79.7 |